**Conformers, calculated (gas phase, atoms numbered as in the SMILES, hydrogens last, ±0.004 eV)**

**F/C=C/C=C/C=C\[C@@H]1CO1**

conformer: shape | energy above the lowest (eV)
1: C2-C3-C4-C5 180°; C4-C5-C6-C7 180°; C6-C7-C8-C9 71° | 0.000
2: C2-C3-C4-C5 179°; C4-C5-C6-C7 179°; C6-C7-C8-C9 -88° | 0.031
3: C2-C3-C4-C5 -180°; C4-C5-C6-C7 37°; C6-C7-C8-C9 -138° | 0.069
4: C2-C3-C4-C5 180°; C4-C5-C6-C7 -37°; C6-C7-C8-C9 177° | 0.085
5: C2-C3-C4-C5 37°; C4-C5-C6-C7 178°; C6-C7-C8-C9 -149° | 0.089

**F/C=C/C=C\C=C\[C@@H]1CO1**

1: C2-C3-C4-C5 -180°; C4-C5-C6-C7 -179°; C6-C7-C8-C9 -152° | 0.000
2: C2-C3-C4-C5 179°; C4-C5-C6-C7 -179°; C6-C7-C8-C9 67° | 0.019
3: C2-C3-C4-C5 41°; C4-C5-C6-C7 -173°; C6-C7-C8-C9 66° | 0.149
4: C2-C3-C4-C5 -175°; C4-C5-C6-C7 41°; C6-C7-C8-C9 70° | 0.154
5: C2-C3-C4-C5 174°; C4-C5-C6-C7 -41°; C6-C7-C8-C9 69° | 0.162

**F\C=C/C=C/C=C\[C@@H]1CO1**

1: C2-C3-C4-C5 180°; C4-C5-C6-C7 179°; C6-C7-C8-C9 -149° | 0.000
2: C2-C3-C4-C5 180°; C4-C5-C6-C7 180°; C6-C7-C8-C9 74° | 0.040
3: C2-C3-C4-C5 180°; C4-C5-C6-C7 36°; C6-C7-C8-C9 -137° | 0.105
4: C2-C3-C4-C5 -180°; C4-C5-C6-C7 -37°; C6-C7-C8-C9 -178° | 0.153
5: C2-C3-C4-C5 -3°; C4-C5-C6-C7 -178°; C6-C7-C8-C9 53° | 0.166

**CC(=O)c1nc(N)co1**

1: C1-C2-C4-N5 0°; N5-C6-N7-H13 -153° | 0.000
2: C1-C2-C4-N5 180°; N5-C6-N7-H13 152° | 0.086

**Fc1nccnc1/C=C\c1cncs1**

1: N6-C7-C8-C9 0°; C8-C9-C10-C11 -180° | 0.000
2: N6-C7-C8-C9 7°; C8-C9-C10-C11 -8° | 0.104
3: N6-C7-C8-C9 128°; C8-C9-C10-C11 166° | 0.112
4: N6-C7-C8-C9 -135°; C8-C9-C10-C11 42° | 0.132

**FC(F)c1nc2c([nH]1)CO[C@@H](Cl)[C@@H]2C[C@@H]1CCSS1**

1: F1-C2-C4-N5 -111°; C11-C13-C14-C15 -176°; C13-C14-C15-C16 -59° | 0.000
2: F1-C2-C4-N5 -102°; C11-C13-C14-C15 -61°; C13-C14-C15-C16 -159° | 0.036
3: F1-C2-C4-N5 -107°; C11-C13-C14-C15 65°; C13-C14-C15-C16 177° | 0.064
4: F1-C2-C4-N5 -105°; C11-C13-C14-C15 -59°; C13-C14-C15-C16 -71° | 0.078